Computed bond dissociation enthalpies (isolated molecules, 298.15 K, machine-learned potential, ±2 kJ/mol)

CS(=O)(=O)CC=Cc1cccc(F)c1:

| bond | radicals formed | bond dissociation enthalpy (kJ/mol) |
| --- | --- | --- |
| C-F | CS(=O)(=O)CC=Cc1c[c]ccc1 + fluorine atom, [F] | 529 |
| C-C | [CH]=CCS(C)(=O)=O + Fc1c[c]ccc1 | 491 |
| C-H | CS(=O)(=O)CC=Cc1cc[c]c(F)c1 + hydrogen atom, [H] | 484 |
| C-H | CS(=O)(=O)CC=Cc1[c]c(F)ccc1 + hydrogen atom, [H] | 482 |
| C-H | CS(=O)(=O)CC=Cc1[c]ccc(F)c1 + hydrogen atom, [H] | 474 |
| C-H | CS(=O)(=O)CC=Cc1c[c]cc(F)c1 + hydrogen atom, [H] | 474 |
| C-H | CS(=O)(=O)C[C]=Cc1cccc(F)c1 + hydrogen atom, [H] | 463 |
| C-C | [CH2]S(C)(=O)=O + [CH]=Cc1cccc(F)c1 | 439 |
| C-H | CS(=O)(=O)CC=[C]c1cccc(F)c1 + hydrogen atom, [H] | 438 |
| C-H | [CH2]S(=O)(=O)CC=Cc1cccc(F)c1 + hydrogen atom, [H] | 437 |
| C-H | CS(=O)(=O)[CH]C=Cc1cccc(F)c1 + hydrogen atom, [H] | 348 |
| C-S | methyl radical, [CH3] + O=[S](=O)CC=Cc1cccc(F)c1 | 302 |
| C-S | C[S](=O)=O + [CH2]C=Cc1cccc(F)c1 | 224 |

CS(=O)(=O)CC=Cc1cccc(O)c1:

| bond | radicals formed | bond dissociation enthalpy (kJ/mol) |
| --- | --- | --- |
| C-C | [CH]=CCS(C)(=O)=O + Oc1c[c]ccc1 | 492 |
| C-H | CS(=O)(=O)CC=Cc1cc[c]c(O)c1 + hydrogen atom, [H] | 476 |
| C-H | CS(=O)(=O)CC=Cc1[c]ccc(O)c1 + hydrogen atom, [H] | 475 |
| C-H | CS(=O)(=O)CC=Cc1[c]c(O)ccc1 + hydrogen atom, [H] | 473 |
| C-H | CS(=O)(=O)CC=Cc1c[c]cc(O)c1 + hydrogen atom, [H] | 473 |
| C-O | CS(=O)(=O)CC=Cc1c[c]ccc1 + hydroxyl radical, [OH] | 468 |
| C-H | CS(=O)(=O)C[C]=Cc1cccc(O)c1 + hydrogen atom, [H] | 460 |
| C-C | [CH2]S(C)(=O)=O + [CH]=Cc1cccc(O)c1 | 440 |
| C-H | CS(=O)(=O)CC=[C]c1cccc(O)c1 + hydrogen atom, [H] | 438 |
| C-H | [CH2]S(=O)(=O)CC=Cc1cccc(O)c1 + hydrogen atom, [H] | 437 |
| O-H | CS(=O)(=O)CC=Cc1cccc([O])c1 + hydrogen atom, [H] | 369 |
| C-H | CS(=O)(=O)[CH]C=Cc1cccc(O)c1 + hydrogen atom, [H] | 347 |
| C-S | methyl radical, [CH3] + O=[S](=O)CC=Cc1cccc(O)c1 | 302 |
| C-S | C[S](=O)=O + [CH2]C=Cc1cccc(O)c1 | 227 |